# Geometry (computed, gas phase, Å, at the energy minimum)

## CSN1C[C@H](N)CC1=O, C5H10N2OS

Rotational constants (GHz): 2.170, 1.090, 0.937

19
CSN1C[C@H](N)CC1=O C5H10N2OS
C -2.1251 1.9519 -0.1278
S -1.9910 0.6632 -1.3762
N -0.5434 -0.0535 -0.9083
C -0.4724 -1.2614 -0.0963
C 0.9515 -1.2303 0.4707
N 0.9364 -0.4612 1.7112
C 1.7233 -0.4384 -0.5787
C 0.6903 0.5064 -1.1642
O 0.8884 1.5444 -1.7492
H -3.0569 2.4775 -0.3316
H -2.1598 1.5225 0.8703
H -1.2893 2.6392 -0.2232
H -1.2201 -1.2307 0.6956
H -0.6454 -2.1491 -0.7077
H 1.3420 -2.2445 0.5875
H 1.8789 -0.3085 2.0454
H 0.4414 -0.9631 2.4367
H 2.5641 0.1189 -0.1737
H 2.0869 -1.0830 -1.3804

## C[C@H]1C[C@H](N(C)C)[C@@H](C)[C@]1(Cl)C(C)(C)C, C13H26ClN

Rotational constants (GHz): 0.758, 0.415, 0.392

41
C[C@H]1C[C@H](N(C)C)[C@@H](C)[C@]1(Cl)C(C)(C)C C13H26ClN
C 1.2110 -1.4605 -2.2842
C 0.3623 -0.6788 -1.2957
C -1.1089 -1.0663 -1.3263
C -1.7257 -0.2229 -0.2166
N -2.0497 1.1448 -0.6478
C -2.9562 1.1657 -1.7868
C -2.6922 1.8647 0.4433
C -0.6205 -0.1944 0.8741
C -1.0953 -0.8676 2.1554
C 0.6889 -0.7404 0.2157
Cl 0.8781 -2.4983 0.6718
C 1.9698 0.0240 0.6754
C 1.9998 0.1834 2.1984
C 3.2676 -0.6870 0.2784
C 1.9917 1.4209 0.0399
H 2.1962 -1.0233 -2.4278
H 0.7137 -1.4606 -3.2549
H 1.3347 -2.4951 -1.9692
H 0.4000 0.3820 -1.5553
H -1.2146 -2.1231 -1.0742
H -1.5583 -0.9188 -2.3047
H -2.6370 -0.6996 0.1802
H -2.4718 0.7921 -2.6837
H -3.2537 2.1954 -1.9773
H -3.8677 0.5742 -1.6059
H -2.0468 1.9092 1.3171
H -2.9039 2.8849 0.1288
H -3.6401 1.3901 0.7447
H -0.4106 0.8509 1.0943
H -1.9213 -0.2905 2.5743
H -0.3130 -0.9396 2.9057
H -1.4574 -1.8741 1.9544
H 1.1910 0.8141 2.5657
H 2.9413 0.6531 2.4851
H 1.9431 -0.7845 2.6953
H 4.1086 -0.0397 0.5318
H 3.3884 -1.6247 0.8157
H 3.3181 -0.8966 -0.7860
H 1.0485 1.9543 0.1604
H 2.2168 1.3708 -1.0248
H 2.7750 2.0121 0.5151

## CC(C)(C)[C@H]1CCC[C@H]1C=O, C10H18O

Rotational constants (GHz): 1.608, 0.887, 0.757

29
CC(C)(C)[C@H]1CCC[C@H]1C=O C10H18O
C 1.8875 0.2424 0.9554
C 0.6327 1.0185 0.5523
C -0.1014 1.4882 1.8084
C 1.0769 2.2577 -0.2300
C -0.3271 0.2126 -0.3442
C 0.2866 -0.5366 -1.5279
C -0.8878 -1.3282 -2.1169
C -1.8846 -1.5262 -0.9503
C -1.2373 -0.8821 0.2844
C -0.4573 -1.8893 1.0861
O -0.0470 -2.9388 0.6465
H 2.5072 0.8678 1.5998
H 2.4840 -0.0293 0.0853
H 1.6634 -0.6703 1.5051
H -1.0244 2.0099 1.5483
H 0.5252 2.1767 2.3771
H -0.3572 0.6557 2.4645
H 1.7582 2.8611 0.3711
H 1.5957 1.9827 -1.1481
H 0.2201 2.8790 -0.4953
H -1.0371 0.9423 -0.7541
H 1.0519 -1.2258 -1.1701
H 0.7500 0.1302 -2.2534
H -0.5607 -2.2793 -2.5307
H -1.3573 -0.7647 -2.9227
H -2.8270 -1.0225 -1.1610
H -2.0991 -2.5777 -0.7750
H -1.9703 -0.4284 0.9541
H -0.2639 -1.6258 2.1415